Molecules in contact (calculated, gas phase, best geometry found, against the relaxed molecules far apart, machine-learned potential, ±0.1 kcal/mol)

pair: binding energy (kcal/mol)
CC(C)=O with OO: 8.5
P/C=C/[C@@H]1CO1 with CO: 6.4
CONC(N)=O with CBr: 5.9